# Calculated enthalpies of isomers of C6H7F3O2 (isolated molecules, 298.15 K, machine-learned potential, ±0.9 kJ/mol)

isomer	enthalpy above the lowest of these (kJ/mol)
O=C1OC[C@H](C(F)F)[C@H]1CF	0
O=C1OC[C@H](C(F)F)[C@@H]1CF	6